## Geometry and vibrations (calculated, gas phase, Å, at the energy minimum)

### C#C/C=C\B(O)O, C4H5BO2

Vibrational wavenumbers, cm⁻¹: 63, 145, 226, 254, 379, 391, 451, 575, 623, 644, 661, 676, 688, 782, 788, 949, 1014, 1036, 1086, 1207, 1324, 1434, 1450, 1633, 2148, 3158, 3176, 3458, 3794, 3855
Zero-point energy: 2.360 eV
Entropy at 298.15 K (vibrations below 60 cm^-1 counted as 60): 351.2 J/(mol K)
Rotational constants (GHz): 5.610, 1.753, 1.336

12
C4H5BO2
B -0.91 0.73 -0.72
H 0.64 -1.42 3.21
C 1.30 -0.58 -0.33
H -2.42 1.75 -1.35
C 0.82 -1.17 2.19
H 2.25 -0.95 -0.71
C 0.48 0.13 -1.13
H -0.94 0.10 1.13
H 0.81 0.30 -2.14
O -1.58 1.42 -1.68
C 1.04 -0.90 1.03
O -1.48 0.60 0.51

### C=Cc1cccc(S(=O)(=O)NCS(C)(=O)=O)c1, C10H13NO4S2

Vibrational wavenumbers, cm⁻¹: 10, 19, 30, 34, 72, 109, 131, 162, 179, 192, 210, 243, 276, 288, 312, 319, 348, 405, 421, 451, 463, 477, 508, 513, 561, 573, 596, 645, 673, 707, 716, 722, 786, 820, 860, 891, 921, 936, 943, 947, 975, 1003, 1006, 1012, 1015, 1063, 1110, 1119, 1134, 1176, 1188, 1199, 1211, 1240, 1301, 1318, 1339, 1344, 1355, 1378, 1401, 1447, 1455, 1459, 1465, 1469, 1478, 1512, 1620, 1643, 1683, 3033, 3064, 3138, 3156, 3162, 3171, 3180, 3181, 3201, 3207, 3216, 3250, 3552
Zero-point energy: 6.205 eV
Entropy at 298.15 K (vibrations below 60 cm^-1 counted as 60): 557.5 J/(mol K)
Rotational constants (GHz): 0.570, 0.235, 0.203

30
C10H13NO4S2
H -1.50 2.05 -0.09
H -2.73 2.23 -4.27
H -0.86 1.26 2.97
S -1.87 -0.04 0.64
C 2.06 -0.48 2.81
O 0.09 1.70 -3.88
C 1.80 -1.29 1.70
H 1.33 1.05 4.14
H 0.42 1.00 -1.26
C 0.57 -1.16 1.05
C 2.72 -3.13 0.27
H 3.75 -2.22 1.84
S -0.91 1.97 -2.89
C -0.62 0.84 -1.54
H -0.76 -0.17 -1.90
O -2.83 0.53 1.52
C 2.83 -2.25 1.27
H -3.21 1.55 -2.69
C -0.10 0.57 2.62
H 0.32 -1.78 0.21
N -1.57 1.12 -0.49
C -0.36 -0.24 1.51
O -2.11 -1.24 -0.10
H 1.82 -3.22 -0.32
C 1.12 0.44 3.27
H -2.42 0.51 -3.93
H 3.01 -0.57 3.32
C -2.49 1.50 -3.50
H 3.53 -3.80 0.04
O -1.01 3.28 -2.31